Computed reaction energies (gas phase, 298.15 K, ±0.04 eV):

reaction	type	reaction enthalpy (eV)	ΔG (eV)
CC(=O)OC1CCN(C(=O)O)C(=O)C1 + ClCl (chlorine) = O=C(CCl)OC1CCN(C(=O)O)C(=O)C1 + Cl (hydrogen chloride)	chlorination of a saturated carbon	-0.907	-0.862